## Calculated geometry (isolated molecules, Å, at the energy minimum)

26
C8H16N2
C -3.21 1.87 0.28
C 2.14 -0.22 -0.98
N -0.20 -2.72 0.49
H -4.11 2.02 -0.27
C 0.19 1.05 0.77
C -0.97 1.49 1.67
C 0.21 -1.46 1.10
C -0.04 -0.32 0.12
C -2.21 1.70 0.93
H 0.71 -0.16 -3.15
C 0.16 0.13 -2.26
H -1.15 0.74 2.45
N 0.74 -0.55 -1.11
H 1.11 1.03 1.35
H 0.08 -3.50 1.06
H -0.88 -0.18 -2.38
H 0.31 1.80 -0.01
H 0.27 -2.80 -0.41
H -0.70 2.41 2.18
H 2.67 -0.57 -1.87
H 2.33 0.86 -0.89
H 0.19 1.22 -2.17
H 2.57 -0.72 -0.11
H -1.09 -0.39 -0.19
H 1.26 -1.43 1.41
H -0.39 -1.29 1.99

Structure: C#CCC[C@H](CN)N(C)C

29
C12H15NO
C -1.12 0.52 -0.63
H 0.54 0.72 -2.76
H 1.46 -1.98 -2.02
H 0.50 2.20 -2.09
C 2.59 -0.47 1.34
H -3.29 -0.84 1.71
C 1.79 -1.56 -1.08
C -2.33 -0.43 1.39
H -0.56 1.18 0.04
H 3.77 -2.36 -1.21
C -1.52 1.42 3.13
H 2.89 -0.04 2.28
C -1.28 1.20 -1.98
H -1.87 2.11 -1.85
H -1.62 -1.26 1.38
C 0.89 -0.80 -0.33
N -0.03 1.55 -2.65
H 4.50 -1.37 0.95
C 3.49 -1.22 0.59
C -1.89 0.57 2.36
C -2.45 0.15 -0.02
H -2.93 -0.59 -0.67
C 1.29 -0.26 0.89
H 0.60 0.31 1.50
O -0.37 -0.69 -0.84
H -1.84 0.53 -2.64
H -1.21 2.16 3.82
H -3.09 1.03 0.01
C 3.08 -1.77 -0.62

Structure: C#CCC[C@H](CN)Oc1ccccc1

22
C6H14N2
H -0.26 2.29 -1.22
H 2.93 0.78 0.04
H 1.78 1.29 1.39
H -1.03 -1.86 -0.17
H -0.08 -1.58 2.57
H 2.18 -0.51 -1.77
H -1.95 -1.23 1.17
C -1.47 0.82 -0.50
H -1.20 2.78 -0.00
H -0.43 0.70 1.36
C 1.93 0.77 0.46
H 0.84 -2.07 1.35
C -0.46 0.14 0.43
N -0.11 -2.05 1.68
N -1.19 2.21 -0.84
H -2.46 0.78 -0.03
H -1.56 0.26 -1.43
C -0.94 -1.29 0.75
C 1.14 -0.58 -1.46
C 0.93 0.14 -0.16
H 0.89 -1.64 -1.37
H 0.52 -0.17 -2.25

Structure: C=C(C)C(CN)CN

30
C12H16FN
H 2.03 -0.92 -0.68
F 1.05 5.07 -0.16
C -1.26 -0.75 0.34
H -1.99 -2.96 -0.74
H -2.25 0.31 -1.19
H -1.12 -4.24 -1.25
C 1.31 1.64 -1.26
H -0.39 -0.85 2.30
H -0.28 -0.78 -1.54
C 0.03 -2.67 -0.63
C 1.25 3.03 -1.31
C -2.26 -0.01 -0.16
C 1.22 0.96 -0.05
H -1.27 -2.29 1.84
C 1.08 1.70 1.12
C -1.27 -1.20 1.77
H 1.02 1.18 2.07
H 0.24 -3.08 0.37
C -0.09 -1.15 -0.53
H -3.10 0.29 0.45
C 1.02 3.09 1.09
H 1.32 3.57 -2.25
H 1.42 1.08 -2.18
N -1.16 -3.23 -1.25
H -2.15 -0.82 2.28
C 1.23 -0.55 -0.03
H 0.91 3.67 2.00
C 1.11 3.73 -0.13
H 0.89 -2.91 -1.26
H 1.45 -0.91 0.97

Structure: C=C(C)[C@H](CN)Cc1ccc(F)cc1

26
C7H15NO2S
H -1.40 0.44 1.21
N 2.53 1.07 -0.06
C -0.96 -0.28 0.51
H -2.15 0.42 -2.18
H -1.14 -0.84 3.14
C -0.48 -1.50 1.24
S -0.49 1.79 -1.21
C 0.18 -2.57 0.43
H 1.40 0.23 1.46
H -0.36 -2.52 3.09
C 1.27 0.96 0.66
H 2.47 1.83 -0.73
O 0.62 2.52 -1.76
H 1.14 -2.22 0.04
H 0.92 1.88 1.13
O -1.45 2.49 -0.40
C -1.34 1.03 -2.55
H 3.28 1.30 0.58
H -0.64 0.45 -3.14
H -0.43 -2.84 -0.43
C -0.67 -1.63 2.56
H 0.36 -3.46 1.02
C 0.17 0.42 -0.26
H 0.63 -0.24 -0.99
H -1.74 -0.57 -0.19
H -1.74 1.85 -3.14

Structure: C=C(C)C[C@H](CN)S(C)(=O)=O